Enthalpies of homolysis, computed (gas phase, 298.15 K, some bonds left out, machine-learned potential, ±0.5 kcal/mol)

**CN(C=O)CCCO**

| bond | radicals formed | enthalpy of homolysis (kcal/mol) |
| --- | --- | --- |
| C-N | [CH3] + O=C[N]CCCO | 93.9 |
| C-N | C[N]CCCO + [CH]=O | 95.7 |
| C-N | C[N]C=O + [CH2]CCO | 98.1 |
| C-C | [CH2]N(C)C=O + [CH2]CO | 87.2 |
| C-C | [CH2]CN(C)C=O + [CH2]O | 91.5 |
| C-O | [CH2]CCN(C)C=O + [OH] | 98.4 |
| C-H | [CH2]N(C=O)CCCO + [H] | 93.8 |
| C-H | CN([C]=O)CCCO + [H] | 95.7 |
| C-H | CN([CH]CCO)C=O + [H] | 97.1 |
| C-H | CN(C=O)C[CH]CO + [H] | 101.0 |
| C-H | CN(C=O)CC[CH]O + [H] | 98.5 |
| O-H | CN(C=O)CCC[O] + [H] | 109.0 |

**CC(C)C1CCSCC1**

| bond | radicals formed | enthalpy of homolysis (kcal/mol) |
| --- | --- | --- |
| C-C | [CH3] + C[CH]C1CCSCC1 | 86.9 |
| C-C | C[CH]C + [CH]1CCSCC1 | 85.4 |
| C-H | [CH2]C(C)C1CCSCC1 + [H] | 101.0 |
| C-H | C[C](C)C1CCSCC1 + [H] | 96.3 |
| C-H | CC(C)[C]1CCSCC1 + [H] | 97.0 |
| C-H | CC(C)C1[CH]CSCC1 + [H] | 97.3 |
| C-H | CC(C)C1C[CH]SCC1 + [H] | 93.3 |

**NNc1ccoc1**

| bond | radicals formed | enthalpy of homolysis (kcal/mol) |
| --- | --- | --- |
| N-N | [NH2] + [NH]c1ccoc1 | 51.3 |
| C-N | [NH]N + [c]1ccoc1 | 87.7 |
| N-H | [NH]Nc1ccoc1 + [H] | 81.2 |
| N-H | N[N]c1ccoc1 + [H] | 74.6 |
| C-H | NNc1[c]coc1 + [H] | 120.3 |
| C-H | NNc1c[c]oc1 + [H] | 119.3 |

**O=[N+]([O-])C1CCCC1O**

| bond | radicals formed | enthalpy of homolysis (kcal/mol) |
| --- | --- | --- |
| C-O | O=[N+]([O-])C1[CH]CCC1 + [OH] | 93.1 |
| C-H | O=[N+]([O-])[C]1CCCC1O + [H] | 92.3 |
| C-H | O=[N+]([O-])C1[CH]CCC1O + [H] | 97.1 |
| C-H | O=[N+]([O-])C1C[CH]CC1O + [H] | 97.2 |
| C-H | O=[N+]([O-])C1CC[CH]C1O + [H] | 97.9 |
| C-H | O=[N+]([O-])C1CCC[C]1O + [H] | 91.8 |
| O-H | [O]C1CCCC1[N+](=O)[O-] + [H] | 106.7 |
| C-N | O=[N+][O-] + OC1[CH]CCC1 | 60.9 |

**Nc1ccnc(S)c1**

| bond | radicals formed | enthalpy of homolysis (kcal/mol) |
| --- | --- | --- |
| C-N | [NH2] + Sc1c[c]ccn1 | 106.5 |
| C-S | Nc1c[c]ncc1 + [SH] | 85.2 |
| N-H | [NH]c1ccnc(S)c1 + [H] | 96.7 |
| C-H | Nc1[c]cnc(S)c1 + [H] | 114.7 |
| C-H | Nc1c[c]nc(S)c1 + [H] | 107.9 |
| S-H | Nc1ccnc([S])c1 + [H] | 86.4 |
| C-H | Nc1[c]c(S)ncc1 + [H] | 114.2 |

**c1ccc2snnc2c1**

| bond | radicals formed | enthalpy of homolysis (kcal/mol) |
| --- | --- | --- |
| C-H | [c]1ccc2snnc2c1 + [H] | 113.6 |
| C-H | [c]1ccc2nnsc2c1 + [H] | 113.2 |
| C-H | [c]1cccc2nnsc12 + [H] | 113.6 |
| C-H | [c]1cccc2snnc12 + [H] | 114.9 |